Bonds broken and formed, calculated (gas phase, 298.15 K, bond dissociation enthalpies in kcal/mol, ±0.5 kcal/mol)

C=CCC(C=C)OCC=CCN + C (methane) → CC=CCN + C=CCC(C=C)OC: ΔH 4.4 kcal/mol
  broken: C-C in C=CCC(C=C)OCC=CCN 97.2, C-H in C (methane) 104.7
  formed: C-C in CC=CCN 101.6, C-H in C=CCC(C=C)OC 95.9

C=CCOC(C#CC)C=C + F (hydrogen fluoride) → C=CCOC(F)C=C + C#CC (propyne): ΔH 4.2 kcal/mol
  broken: C-C in C=CCOC(C#CC)C=C 103.4, F-H in F (hydrogen fluoride) 136.3
  formed: C-F in C=CCOC(F)C=C 102.1, C-H in C#CC (propyne) 133.4

C=CCOC(C=C)B(O)O + N (ammonia) → NB(O)O + C=CCOCC=C: ΔH -17.0 kcal/mol
  broken: B-C in C=CCOC(C=C)B(O)O 84.8, N-H in N (ammonia) 107.2
  formed: B-N in NB(O)O 128.7, C-H in C=CCOCC=C 80.3